Torsional energies (calculated, isolated molecules, the rest relaxed at each angle, atoms numbered as in the SMILES, hydrogens last, ±0.4 kJ/mol)

C#CCN(C)C:

C2-C3-N4-C5 angle (degrees)  energy (kJ/mol)
-150                         10.3
-120                         21.6
-90                          9.4
-60                          0.0
-30                          13.1
0                            26.7
30                           13.1
60                           0.0
90                           9.4
120                          21.6
150                          10.3
180                          4.4

CC#C/C=C/C=C/CF:

C4-C5-C6-C7 angle (degrees)  energy (kJ/mol)
-150                         7.3
-120                         23.9
-90                          27.7
-60                          18.0
-30                          13.2
0                            15.1
30                           13.2
60                           18.0
90                           27.7
120                          23.9
150                          7.3
180                          0.0